**Bonds broken and formed (computed, isolated molecules, 298.15 K, bond dissociation enthalpies in kcal/mol, ±0.5 kcal/mol)**

CC(=O)Nc1cccnc1-c1ccc(Cl)cc1 + N (ammonia) -> CN (methylamine) + O=CNc1cccnc1-c1ccc(Cl)cc1; broken C-C in CC(=O)Nc1cccnc1-c1ccc(Cl)cc1 88.6, N-H in N (ammonia) 107.2; formed C-N in CN (methylamine) 84.2, C-H in O=CNc1cccnc1-c1ccc(Cl)cc1 94.3; ΔH 195.8 - 178.5 = 17.3 kcal/mol

CC(=O)Nc1cccnc1F + N (ammonia) -> CC(N)=O (acetamide) + Nc1cccnc1F; broken C-N in CC(=O)Nc1cccnc1F 83.9, N-H in N (ammonia) 107.2; formed C-N in CC(N)=O (acetamide) 98.0, N-H in Nc1cccnc1F 91.4; ΔH 191.1 - 189.4 = 1.7 kcal/mol

CC(=O)Nc1cccnc1N + O (water) -> Nc1ncccc1NO + CC=O (acetaldehyde); broken N-C in CC(=O)Nc1cccnc1N 77.0, O-H in O (water) 118.6; formed N-O in Nc1ncccc1NO 44.1, C-H in CC=O (acetaldehyde) 89.1; ΔH 195.6 - 133.2 = 62.4 kcal/mol